**Enthalpies of homolysis, calculated (isolated molecules, 298.15 K, from a machine-learned potential, ±2 kJ/mol)**

**C=Cc1cnc(S)nc1**

| bond | radicals formed | enthalpy of homolysis (kJ/mol) |
| --- | --- | --- |
| C-C | vinyl radical, [CH]=C + Sc1nc[c]cn1 | 494.6 |
| C-S | C=Cc1cn[c]nc1 + sulfanyl radical, [SH] | 366.8 |
| C-H | [CH]=Cc1cnc(S)nc1 + hydrogen atom, [H] | 469.8 |
| C-H | C=[C]c1cnc(S)nc1 + hydrogen atom, [H] | 432.3 |
| C-H | C=Cc1[c]nc(S)nc1 + hydrogen atom, [H] | 442.7 |
| S-H | C=Cc1cnc([S])nc1 + hydrogen atom, [H] | 375.0 |

**CC(=O)C1CC(S(C)(=O)=O)OC1=O**

| bond | radicals formed | enthalpy of homolysis (kJ/mol) |
| --- | --- | --- |
| C-C | methyl radical, [CH3] + CS(=O)(=O)C1CC([C]=O)C(=O)O1 | 372.3 |
| C-C | acetyl radical, C[C]=O + CS(=O)(=O)C1C[CH]C(=O)O1 | 330.1 |
| C-S | CC(=O)C1C[CH]OC1=O + C[S](=O)=O | 291.0 |
| C-S | CC(=O)C1CC([S](=O)=O)OC1=O + methyl radical, [CH3] | 306.2 |
| C-H | [CH2]C(=O)C1CC(S(C)(=O)=O)OC1=O + hydrogen atom, [H] | 403.5 |
| C-H | CC(=O)[C]1CC(S(C)(=O)=O)OC1=O + hydrogen atom, [H] | 378.7 |
| C-H | CC(=O)C1[CH]C(S(C)(=O)=O)OC1=O + hydrogen atom, [H] | 420.9 |
| C-H | CC(=O)C1C[C](S(C)(=O)=O)OC1=O + hydrogen atom, [H] | 417.9 |
| C-H | [CH2]S(=O)(=O)C1CC(C(C)=O)C(=O)O1 + hydrogen atom, [H] | 439.0 |

**C#CC(CS)C(=O)NCC(N)=O**

| bond | radicals formed | enthalpy of homolysis (kJ/mol) |
| --- | --- | --- |
| C-C | [C]#C + NC(=O)CNC(=O)[CH]CS | 492.7 |
| C-C | C#C[CH]C(=O)NCC(N)=O + [CH2]S | 292.9 |
| C-S | C#CC([CH2])C(=O)NCC(N)=O + sulfanyl radical, [SH] | 321.1 |
| C-C | C#C[CH]CS + NC(=O)CN[C]=O | 325.9 |
| C-N | C#CC([C]=O)CS + [NH]CC(N)=O | 420.3 |
| C-N | C#CC(CS)C([NH])=O + [CH2]C(N)=O | 407.1 |
| C-C | C#CC(CS)C(=O)N[CH2] + N[C]=O | 345.4 |
| C-N | C#CC(CS)C(=O)NC[C]=O + amino radical, [NH2] | 424.5 |
| C-H | [C]#CC(CS)C(=O)NCC(N)=O + hydrogen atom, [H] | 559.7 |
| C-H | C#C[C](CS)C(=O)NCC(N)=O + hydrogen atom, [H] | 350.6 |
| C-H | C#CC([CH]S)C(=O)NCC(N)=O + hydrogen atom, [H] | 400.9 |
| S-H | C#CC(C[S])C(=O)NCC(N)=O + hydrogen atom, [H] | 367.8 |
| N-H | C#CC(CS)C(=O)[N]CC(N)=O + hydrogen atom, [H] | 468.5 |
| C-H | C#CC(CS)C(=O)N[CH]C(N)=O + hydrogen atom, [H] | 359.0 |
| N-H | C#CC(CS)C(=O)NCC([NH])=O + hydrogen atom, [H] | 482.9 |

**N#Cc1ccc2cc(O)oc2c1**

| bond | radicals formed | enthalpy of homolysis (kJ/mol) |
| --- | --- | --- |
| C-C | [C]#N + Oc1cc2cc[c]cc2o1 | 564.3 |
| C-O | N#Cc1ccc2c[c]oc2c1 + hydroxyl radical, [OH] | 504.0 |
| C-H | N#Cc1[c]cc2cc(O)oc2c1 + hydrogen atom, [H] | 480.5 |
| C-H | N#Cc1c[c]c2cc(O)oc2c1 + hydrogen atom, [H] | 478.0 |
| C-H | N#Cc1ccc2[c]c(O)oc2c1 + hydrogen atom, [H] | 511.8 |
| O-H | N#Cc1ccc2cc([O])oc2c1 + hydrogen atom, [H] | 294.9 |
| C-H | N#Cc1[c]c2oc(O)cc2cc1 + hydrogen atom, [H] | 488.8 |

**COC(=O)CC(C)CC=O**

| bond | radicals formed | enthalpy of homolysis (kJ/mol) |
| --- | --- | --- |
| C-O | methyl radical, [CH3] + CC(CC=O)CC([O])=O | 365.4 |
| C-O | methoxy radical, C[O] + CC(C[C]=O)CC=O | 420.9 |
| C-C | CO[C]=O + [CH2]C(C)CC=O | 393.6 |
| C-C | [CH2]C(=O)OC + C[CH]CC=O | 354.3 |
| C-C | COC(=O)C[CH]CC=O + methyl radical, [CH3] | 372.0 |
| C-C | C[CH]CC(=O)OC + [CH2]C=O | 341.9 |
| C-C | [CH2]C(C)CC(=O)OC + formyl radical, [CH]=O | 350.5 |
| C-H | [CH2]OC(=O)CC(C)CC=O + hydrogen atom, [H] | 415.8 |
| C-H | COC(=O)[CH]C(C)CC=O + hydrogen atom, [H] | 394.4 |
| C-H | COC(=O)C[C](C)CC=O + hydrogen atom, [H] | 409.4 |
| C-H | [CH2]C(CC=O)CC(=O)OC + hydrogen atom, [H] | 426.1 |
| C-H | COC(=O)CC(C)[CH]C=O + hydrogen atom, [H] | 382.3 |
| C-H | COC(=O)CC(C)C[C]=O + hydrogen atom, [H] | 372.5 |

**OCC1CSCS1**

| bond | radicals formed | enthalpy of homolysis (kJ/mol) |
| --- | --- | --- |
| C-O | hydroxyl radical, [OH] + [CH2]C1CSCS1 | 394.9 |
| C-C | [CH2]O + [CH]1CSCS1 | 334.1 |
| O-H | [O]CC1CSCS1 + hydrogen atom, [H] | 438.9 |
| C-H | O[CH]C1CSCS1 + hydrogen atom, [H] | 391.2 |
| C-H | OC[C]1CSCS1 + hydrogen atom, [H] | 384.0 |
| C-H | OCC1[CH]SCS1 + hydrogen atom, [H] | 384.8 |
| C-H | OCC1CS[CH]S1 + hydrogen atom, [H] | 362.7 |

**CSc1ccc(OP(=O)(O)O)o1**

| bond | radicals formed | enthalpy of homolysis (kJ/mol) |
| --- | --- | --- |
| C-S | methyl radical, [CH3] + O=P(O)(O)Oc1ccc([S])o1 | 244.5 |
| C-S | C[S] + O=P(O)(O)Oc1cc[c]o1 | 397.5 |
| C-O | CSc1cc[c]o1 + [O]P(=O)(O)O | 465.2 |
| O-P | CSc1ccc([O])o1 + O=[P](O)O | 277.0 |
| O-P | CSc1ccc(O[P](=O)O)o1 + hydroxyl radical, [OH] | 515.1 |
| C-H | [CH2]Sc1ccc(OP(=O)(O)O)o1 + hydrogen atom, [H] | 401.2 |
| C-H | CSc1[c]cc(OP(=O)(O)O)o1 + hydrogen atom, [H] | 503.2 |
| C-H | CSc1c[c]c(OP(=O)(O)O)o1 + hydrogen atom, [H] | 508.8 |
| O-H | CSc1ccc(OP([O])(=O)O)o1 + hydrogen atom, [H] | 370.0 |